Bond strengths (calculated, gas phase, 298.15 K, from a machine-learned potential, ±0.5 kcal/mol):

C#CN1CC(Cl)CC1=O

bond: radicals formed | bond dissociation enthalpy (kcal/mol)
- C-H: [C]#CN1CC(Cl)CC1=O + [H] | 123.8
- C-N: [C]#C + O=C1CC(Cl)C[N]1 | 123.2
- C-H: C#CN1C[C](Cl)CC1=O + [H] | 96.1
- C-H: C#CN1CC(Cl)[CH]C1=O + [H] | 95.4
- C-H: C#CN1[CH]C(Cl)CC1=O + [H] | 92.3
- C-Cl: C#CN1C[CH]CC1=O + [Cl] | 81.6

C#CN1CC(F)CC1=O

- C-H: [C]#CN1CC(F)CC1=O + [H] | 123.8
- C-N: [C]#C + O=C1CC(F)C[N]1 | 123.4
- C-F: C#CN1C[CH]CC1=O + [F] | 111.8
- C-H: C#CN1C[C](F)CC1=O + [H] | 100.4
- C-H: C#CN1CC(F)[CH]C1=O + [H] | 97.4
- C-H: C#CN1[CH]C(F)CC1=O + [H] | 93.9

C#CN1CC(N(C)C)CC1=O

- C-N: [C]#C + CN(C)C1C[N]C(=O)C1 | 123.5
- C-H: [C]#CN1CC(N(C)C)CC1=O + [H] | 122.8
- C-H: C#CN1CC(N(C)C)[CH]C1=O + [H] | 96.4
- C-H: C#CN1[CH]C(N(C)C)CC1=O + [H] | 94.9
- C-H: C#CN1CC(N([CH2])C)CC1=O + [H] | 92.8
- C-H: C#CN1C[C](N(C)C)CC1=O + [H] | 91.1
- C-N: C#CN1CC([N]C)CC1=O + [CH3] | 79.1
- C-N: C#CN1C[CH]CC1=O + C[N]C | 78.5

C#CN1CC(O)CC1=O

- C-N: [C]#C + O=C1CC(O)C[N]1 | 123.4
- C-H: [C]#CN1CC(O)CC1=O + [H] | 123.0
- O-H: C#CN1CC([O])CC1=O + [H] | 106.6
- C-H: C#CN1CC(O)[CH]C1=O + [H] | 96.4
- C-H: C#CN1C[C](O)CC1=O + [H] | 95.1
- C-H: C#CN1[CH]C(O)CC1=O + [H] | 94.2
- C-O: C#CN1C[CH]CC1=O + [OH] | 93.4